Reaction enthalpies from bond strengths (computed, isolated molecules, 298.15 K, bond dissociation enthalpies in kcal/mol, from a machine-learned potential, ±0.5 kcal/mol):

CNCN(C)C + hydrogen chloride, Cl → chloromethane, CCl + CN(C)CN: ΔH 0.6 kcal/mol
  broken: C-N in CNCN(C)C 81.7, Cl-H in hydrogen chloride, Cl 103.0
  formed: C-Cl in chloromethane, CCl 83.6, N-H in CN(C)CN 100.5

OC(Cl)Cc1ccccc1 + bromine, BrBr → BrCc1ccccc1 + OC(Cl)Br: ΔH 0.2 kcal/mol
  broken: C-C in OC(Cl)Cc1ccccc1 76.9, Br-Br in bromine, BrBr 46.0
  formed: C-Br in BrCc1ccccc1 58.5, C-Br in OC(Cl)Br 64.2

COc1cccc(C(=O)CC(N)=O)c1 + hydrogen chloride, Cl → NC(=O)CC(=O)Cl + anisole, COc1ccccc1: ΔH 6.9 kcal/mol
  broken: C-C in COc1cccc(C(=O)CC(N)=O)c1 100.0, Cl-H in hydrogen chloride, Cl 103.0
  formed: C-Cl in NC(=O)CC(=O)Cl 83.7, C-H in anisole, COc1ccccc1 112.4